Distorted molecules: calculated positions (bohr) and forces (hartree/bohr, ±0.00018); atoms in the order of the SMILES, hydrogens last

C=C[C@H](C[C@@H](C=C)[N+](=O)[O-])c1ccncc1

Energy above the relaxed shape: 0.2212 hartree

Positions:
C1 -3.313 -5.726 1.343
C2 -2.848 -3.935 0.079
C3 -1.036 -2.129 0.632
C4 -2.180 0.855 1.057
C5 -0.274 2.858 1.838
C6 -1.700 5.233 2.324
C7 -1.033 7.254 1.095
N8 1.040 1.803 4.260
O9 3.129 1.672 4.228
O10 -0.171 1.671 6.003
C11 0.958 -1.655 -1.411
C12 3.501 -2.227 -1.069
C13 5.480 -2.065 -3.071
N14 4.772 -1.230 -5.348
C15 2.252 -1.255 -5.700
C16 0.441 -1.082 -4.039
H17 -2.060 -6.160 3.283
H18 -4.975 -7.390 1.014
H19 -3.924 -3.649 -1.640
H20 -0.047 -2.441 2.391
H21 -3.477 0.297 2.431
H22 -3.234 1.032 -0.839
H23 1.086 2.885 0.198
H24 -2.909 4.991 3.652
H25 0.332 7.145 -0.240
H26 -2.059 8.944 0.883
H27 4.500 -2.916 0.910
H28 7.417 -2.224 -2.612
H29 1.559 -0.379 -7.632
H30 -1.646 -0.816 -4.368

Forces:
C1 -0.0603 -0.2613 0.1922
C2 -0.0094 0.1438 -0.1533
C3 0.0795 0.1223 0.0026
C4 -0.0056 -0.0666 -0.0494
C5 -0.0082 -0.0394 -0.0392
C6 0.0925 -0.0191 -0.0548
C7 -0.0310 0.0204 -0.0015
N8 -0.0997 0.0735 -0.1292
O9 0.2335 -0.0287 -0.0222
O10 -0.1290 -0.0256 0.1473
C11 0.0298 -0.0323 -0.0219
C12 0.0713 -0.0248 0.0387
C13 -0.0808 0.0309 0.0158
N14 0.0147 -0.0371 0.0125
C15 0.0150 0.0744 -0.1099
C16 -0.0847 -0.0217 0.1009
H17 -0.0370 0.0115 -0.0527
H18 0.0510 0.0535 0.0049
H19 -0.0020 0.0032 -0.0046
H20 0.0033 -0.0113 0.0045
H21 -0.0294 0.0120 0.0287
H22 0.0172 0.0171 0.0314
H23 -0.0031 0.0096 0.0278
H24 -0.0886 -0.0028 0.0829
H25 0.0470 -0.0073 -0.0365
H26 -0.0147 0.0197 0.0150
H27 -0.0387 0.0193 -0.0477
H28 0.0161 -0.0037 0.0026
H29 0.0226 -0.0297 0.0287
H30 0.0287 0.0002 -0.0136

CC#CC[C@H](O)C=O

Energy above the relaxed shape: 0.2491 hartree

Positions:
C1 -0.599 -5.982 0.038
C2 -0.832 -3.367 0.247
C3 -1.158 -1.149 0.780
C4 -1.820 1.429 1.167
C5 0.854 3.079 1.212
O6 0.530 5.184 1.704
C7 1.882 2.721 -1.859
O8 2.040 4.790 -3.403
H9 1.003 -6.551 -0.879
H10 -0.529 -7.206 1.820
H11 -2.031 -7.265 -1.288
H12 -1.790 1.854 2.989
H13 -2.975 2.335 -0.003
H14 2.066 2.067 1.870
H15 0.932 6.668 -0.271
H16 1.980 1.041 -2.784

Forces:
C1 -0.0496 -0.1026 -0.0022
C2 -0.0165 0.0508 0.0164
C3 -0.0135 -0.0375 -0.0171
C4 0.1072 -0.0260 -0.0126
C5 -0.0939 -0.1435 -0.2423
O6 -0.0166 0.3208 0.0080
C7 -0.0228 0.1612 -0.0334
O8 -0.0126 -0.0965 0.1057
H9 0.0520 -0.0067 -0.0235
H10 -0.0058 0.0284 -0.0155
H11 0.0202 0.0467 0.0332
H12 -0.0386 0.0104 0.0853
H13 -0.0544 0.0307 -0.0434
H14 0.1457 -0.1195 0.1071
H15 -0.0099 -0.0618 0.0563
H16 0.0091 -0.0551 -0.0221

CC(=O)CCP

Energy above the relaxed shape: 0.3157 hartree

Positions:
C1 -2.122 2.053 -2.238
C2 -0.519 1.632 -0.836
O3 0.973 3.027 -0.193
C4 -0.598 -0.449 1.143
C5 1.301 -0.874 2.721
P6 4.185 -2.535 1.268
H7 -2.136 1.147 -4.258
H8 -1.903 4.498 -3.393
H9 -4.190 2.326 -2.449
H10 -2.555 -0.240 2.085
H11 -1.828 -2.025 -0.095
H12 1.829 0.451 3.886
H13 0.486 -2.522 3.918
H14 4.067 -0.877 -1.180
H15 2.841 -4.644 -0.190

Forces:
C1 -0.3848 0.1635 -0.4634
C2 0.2156 -0.1810 0.3343
O3 0.1702 0.1531 0.0338
C4 -0.2226 -0.0258 -0.1385
C5 0.0678 -0.1704 0.0318
P6 -0.0222 0.0152 -0.0512
H7 0.0157 -0.0019 0.0342
H8 0.0052 -0.0637 0.0372
H9 0.0068 -0.0173 0.0416
H10 0.0264 0.0198 0.0018
H11 0.0527 0.0043 0.0289
H12 0.0300 0.0767 0.0577
H13 0.0207 0.0252 -0.0055
H14 0.0075 -0.0238 0.0347
H15 0.0108 0.0262 0.0227

C=C/C=C\CC(=O)O

Energy above the relaxed shape: 0.0082 hartree

Positions:
C1 -1.420 5.069 -3.194
C2 -0.586 2.982 -2.035
C3 -1.075 2.389 0.550
C4 -0.365 0.242 1.802
C5 1.406 -1.676 0.769
C6 0.652 -4.306 1.749
O7 -0.779 -4.780 3.529
O8 1.921 -6.138 0.522
H9 -0.919 5.491 -5.135
H10 -2.588 6.404 -2.166
H11 0.670 1.756 -3.088
H12 -2.316 3.642 1.555
H13 -0.863 0.075 3.710
H14 3.314 -1.391 1.234
H15 1.254 -1.840 -1.328
H16 1.431 -7.691 1.343

Forces:
C1 -0.0023 0.0040 0.0014
C2 0.0139 0.0035 -0.0143
C3 -0.0057 -0.0313 0.0209
C4 0.0120 0.0374 -0.0317
C5 -0.0472 -0.0316 -0.0212
C6 -0.0104 -0.0010 0.0343
O7 0.0258 0.0116 -0.0378
O8 -0.0037 0.0015 0.0010
H9 -0.0021 -0.0005 0.0031
H10 0.0003 -0.0001 -0.0033
H11 -0.0016 -0.0023 -0.0003
H12 -0.0026 0.0062 0.0030
H13 -0.0082 -0.0052 0.0232
H14 0.0270 0.0055 0.0078
H15 0.0046 0.0042 0.0148
H16 0.0003 -0.0017 -0.0009

C[S@](=O)/C=C/c1ccco1

Energy above the relaxed shape: 0.0471 hartree

Positions:
C1 -5.973 3.043 -0.366
S2 -3.687 2.794 -2.811
O3 -4.281 0.615 -4.332
C4 -1.142 1.950 -0.924
C5 -0.161 -0.279 -1.363
C6 2.038 -1.350 0.095
C7 3.448 -3.423 0.000
C8 5.394 -3.486 1.602
C9 5.157 -1.215 2.862
O10 3.288 0.199 1.818
H11 -6.072 1.330 0.598
H12 -5.230 4.654 0.894
H13 -7.627 3.803 -1.215
H14 -0.403 3.259 0.354
H15 -0.794 -1.710 -2.562
H16 2.917 -5.097 -1.244
H17 6.735 -4.627 2.218
H18 6.254 -0.237 4.256

Forces:
C1 0.0326 0.0596 0.0116
S2 0.0040 0.0413 0.0030
O3 -0.0129 -0.0343 -0.0240
C4 -0.0145 -0.0028 -0.0123
C5 0.0641 -0.0400 0.0474
C6 -0.0053 0.0667 0.0027
C7 -0.0604 -0.1031 -0.0970
C8 -0.0067 0.0906 0.0573
C9 0.0035 0.0116 -0.0188
O10 -0.0164 -0.0025 0.0108
H11 -0.0098 -0.0275 0.0163
H12 -0.0098 -0.0264 -0.0131
H13 -0.0187 -0.0046 -0.0056
H14 0.0104 0.0181 0.0185
H15 -0.0220 -0.0084 -0.0264
H16 0.0074 0.0270 0.0156
H17 0.0522 -0.0637 0.0110
H18 0.0024 -0.0016 0.0032

ClC[C@H](Cl)CCOc1ccccc1

Energy above the relaxed shape: 0.3855 hartree

Positions:
Cl1 -1.339 2.885 8.269
C2 -2.341 -0.276 7.495
C3 -1.683 -0.868 5.237
Cl4 -3.235 -3.919 4.034
C5 0.948 -0.908 4.242
C6 1.522 -1.048 1.305
O7 0.152 0.926 0.309
C8 0.456 0.517 -2.522
C9 -0.305 2.964 -4.100
C10 -0.391 3.154 -6.252
C11 0.873 1.649 -7.912
C12 2.037 -1.073 -6.877
C13 1.637 -0.939 -4.122
H14 -4.689 -0.161 7.933
H15 -1.847 -1.651 8.890
H16 -2.481 0.587 3.568
H17 1.703 -2.302 5.210
H18 1.710 1.049 4.721
H19 0.353 -2.962 0.903
H20 3.324 -1.089 1.129
H21 -1.528 4.260 -2.647
H22 -1.346 5.006 -6.987
H23 0.875 0.932 -9.999
H24 2.943 -2.523 -7.802
H25 2.490 -2.666 -3.204

Forces:
Cl1 0.0033 -0.0072 0.0044
C2 -0.1305 0.0515 0.2025
C3 -0.0030 -0.0064 -0.3063
Cl4 0.0083 0.0180 0.0198
C5 0.0046 0.0891 -0.0301
C6 -0.1893 -0.0746 0.0918
O7 0.0246 -0.0143 -0.1076
C8 -0.0479 0.1676 -0.0124
C9 -0.0479 -0.0609 0.4976
C10 -0.0334 0.1119 -0.3769
C11 0.0690 -0.1892 -0.0683
C12 -0.0884 0.1776 0.0684
C13 0.0750 -0.1439 -0.0085
H14 0.0635 -0.0043 -0.0226
H15 0.0171 -0.0018 0.0171
H16 0.0019 -0.0324 0.0503
H17 0.0631 -0.0662 0.0424
H18 -0.0021 -0.0273 0.0062
H19 0.0410 0.0349 -0.0078
H20 0.1202 -0.0003 -0.0252
H21 0.0354 -0.0228 -0.0403
H22 0.0177 -0.0368 0.0029
H23 -0.0128 0.0519 0.0301
H24 0.0174 -0.0245 -0.0208
H25 -0.0064 0.0106 -0.0066